Conformers, computed (isolated molecules, atoms numbered as in the SMILES, hydrogens last, from a machine-learned potential, ±0.1 kcal/mol)

C/N=C(/CCl)CN(C)C

| conformer | shape | ΔE (kcal/mol) |
| --- | --- | --- |
| 1 | N2-C3-C4-Cl5 117°; N2-C3-C6-N7 124°; C3-C6-N7-C8 -72° | 0.00 |
| 2 | N2-C3-C4-Cl5 -120°; N2-C3-C6-N7 53°; C3-C6-N7-C8 -173° | 0.82 |
| 3 | N2-C3-C4-Cl5 86°; N2-C3-C6-N7 -134°; C3-C6-N7-C8 -164° | 2.43 |
| 4 | N2-C3-C4-Cl5 85°; N2-C3-C6-N7 -134°; C3-C6-N7-C8 -165° | 2.47 |
| 5 | N2-C3-C4-Cl5 115°; N2-C3-C6-N7 91°; C3-C6-N7-C8 -64° | 2.97 |

CO[C@@H]1C[C@H]1NO

| conformer | shape | ΔE (kcal/mol) |
| --- | --- | --- |
| 1 | C1-O2-C3-C4 152°; C4-C5-N6-O7 162°; C5-N6-O7-H16 -122° | 0.00 |
| 2 | C1-O2-C3-C4 -81°; C4-C5-N6-O7 164°; C5-N6-O7-H16 -118° | 0.72 |
| 3 | C1-O2-C3-C4 152°; C4-C5-N6-O7 -88°; C5-N6-O7-H16 121° | 0.75 |
| 4 | C1-O2-C3-C4 -82°; C4-C5-N6-O7 -92°; C5-N6-O7-H16 121° | 0.79 |
| 5 | C1-O2-C3-C4 153°; C4-C5-N6-O7 139°; C5-N6-O7-H16 126° | 1.39 |